**Bond dissociation enthalpies (computed, gas phase, 298.15 K, from a machine-learned potential, ±0.5 kcal/mol)**

CC(=O)Oc1c[nH]c(-c2ccccc2)n1:

| bond | radicals formed | bond dissociation enthalpy (kcal/mol) |
| --- | --- | --- |
| C-C | methyl radical ([CH3]) + O=[C]Oc1c[nH]c(-c2ccccc2)n1 | 94.8 |
| C-O | acetyl radical (C[C]=O) + [O]c1c[nH]c(-c2ccccc2)n1 | 70.5 |
| C-O | CC([O])=O + [c]1c[nH]c(-c2ccccc2)n1 | 105.7 |
| C-C | CC(=O)Oc1c[nH][c]n1 + phenyl radical ([c]1ccccc1) | 125.6 |
| C-H | [CH2]C(=O)Oc1c[nH]c(-c2ccccc2)n1 + hydrogen atom ([H]) | 98.0 |
| C-H | CC(=O)Oc1[c][nH]c(-c2ccccc2)n1 + hydrogen atom ([H]) | 121.7 |
| N-H | CC(=O)OC1=C[N]C(c2ccccc2)=N1 + hydrogen atom ([H]) | 85.7 |
| C-H | CC(=O)Oc1c[nH]c(-c2[c]cccc2)n1 + hydrogen atom ([H]) | 111.4 |
| C-H | CC(=O)Oc1c[nH]c(-c2c[c]ccc2)n1 + hydrogen atom ([H]) | 112.7 |
| C-H | CC(=O)Oc1c[nH]c(-c2cc[c]cc2)n1 + hydrogen atom ([H]) | 113.1 |

CC(=O)Oc1c[nH]c(C#N)n1:

| bond | radicals formed | bond dissociation enthalpy (kcal/mol) |
| --- | --- | --- |
| C-C | methyl radical ([CH3]) + N#Cc1nc(O[C]=O)c[nH]1 | 96.4 |
| C-O | acetyl radical (C[C]=O) + N#Cc1nc([O])c[nH]1 | 74.6 |
| C-O | CC([O])=O + N#Cc1n[c]c[nH]1 | 105.8 |
| C-C | CC(=O)Oc1c[nH][c]n1 + [C]#N | 135.1 |
| C-H | [CH2]C(=O)Oc1c[nH]c(C#N)n1 + hydrogen atom ([H]) | 98.2 |
| C-H | CC(=O)Oc1[c][nH]c(C#N)n1 + hydrogen atom ([H]) | 121.9 |
| N-H | CC(=O)OC1=C[N]C(C#N)=N1 + hydrogen atom ([H]) | 92.4 |

CC(=O)Oc1c[nH]c(C(C)(C)C)n1:

| bond | radicals formed | bond dissociation enthalpy (kcal/mol) |
| --- | --- | --- |
| C-C | methyl radical ([CH3]) + CC(C)(C)c1nc(O[C]=O)c[nH]1 | 94.5 |
| C-O | acetyl radical (C[C]=O) + CC(C)(C)c1nc([O])c[nH]1 | 70.3 |
| C-O | CC([O])=O + CC(C)(C)c1n[c]c[nH]1 | 106.1 |
| C-C | CC(=O)Oc1c[nH][c]n1 + tert-butyl radical (C[C](C)C) | 107.6 |
| C-C | C[C](C)c1nc(OC(C)=O)c[nH]1 + methyl radical ([CH3]) | 75.3 |
| C-H | [CH2]C(=O)Oc1c[nH]c(C(C)(C)C)n1 + hydrogen atom ([H]) | 98.0 |
| C-H | CC(=O)Oc1[c][nH]c(C(C)(C)C)n1 + hydrogen atom ([H]) | 121.7 |
| N-H | CC(=O)OC1=C[N]C(C(C)(C)C)=N1 + hydrogen atom ([H]) | 90.1 |
| C-H | [CH2]C(C)(C)c1nc(OC(C)=O)c[nH]1 + hydrogen atom ([H]) | 102.0 |

CC(=O)Oc1c[nH]c(C(C)=O)n1:

| bond | radicals formed | bond dissociation enthalpy (kcal/mol) |
| --- | --- | --- |
| C-C | methyl radical ([CH3]) + CC(=O)c1nc(O[C]=O)c[nH]1 | 95.4 |
| C-O | acetyl radical (C[C]=O) + CC(=O)c1nc([O])c[nH]1 | 72.7 |
| C-O | CC([O])=O + CC(=O)c1n[c]c[nH]1 | 105.5 |
| C-C | CC(=O)Oc1c[nH][c]n1 + acetyl radical (C[C]=O) | 107.5 |
| C-C | CC(=O)Oc1c[nH]c([C]=O)n1 + methyl radical ([CH3]) | 90.6 |
| C-H | [CH2]C(=O)Oc1c[nH]c(C(C)=O)n1 + hydrogen atom ([H]) | 98.1 |
| C-H | CC(=O)Oc1[c][nH]c(C(C)=O)n1 + hydrogen atom ([H]) | 121.6 |
| N-H | CC(=O)OC1=C[N]C(C(C)=O)=N1 + hydrogen atom ([H]) | 98.6 |
| C-H | [CH2]C(=O)c1nc(OC(C)=O)c[nH]1 + hydrogen atom ([H]) | 95.6 |

CC(=O)Oc1c[nH]c(C(F)(F)F)n1:

| bond | radicals formed | bond dissociation enthalpy (kcal/mol) |
| --- | --- | --- |
| C-C | methyl radical ([CH3]) + O=[C]Oc1c[nH]c(C(F)(F)F)n1 | 96.0 |
| C-O | acetyl radical (C[C]=O) + [O]c1c[nH]c(C(F)(F)F)n1 | 73.8 |
| C-O | CC([O])=O + FC(F)(F)c1n[c]c[nH]1 | 106.0 |
| C-C | CC(=O)Oc1c[nH][c]n1 + F[C](F)F | 112.7 |
| C-F | CC(=O)Oc1c[nH]c([C](F)F)n1 + fluorine atom ([F]) | 119.5 |
| C-H | [CH2]C(=O)Oc1c[nH]c(C(F)(F)F)n1 + hydrogen atom ([H]) | 98.2 |
| C-H | CC(=O)Oc1[c][nH]c(C(F)(F)F)n1 + hydrogen atom ([H]) | 122.1 |
| N-H | CC(=O)OC1=C[N]C(C(F)(F)F)=N1 + hydrogen atom ([H]) | 94.4 |

CC(=O)Oc1c[nH]c(C)n1:

| bond | radicals formed | bond dissociation enthalpy (kcal/mol) |
| --- | --- | --- |
| C-C | methyl radical ([CH3]) + Cc1nc(O[C]=O)c[nH]1 | 94.6 |
| C-O | acetyl radical (C[C]=O) + Cc1nc([O])c[nH]1 | 69.9 |
| C-O | CC([O])=O + Cc1n[c]c[nH]1 | 105.6 |
| C-C | CC(=O)Oc1c[nH][c]n1 + methyl radical ([CH3]) | 110.7 |
| C-H | [CH2]C(=O)Oc1c[nH]c(C)n1 + hydrogen atom ([H]) | 98.0 |
| C-H | CC(=O)Oc1[c][nH]c(C)n1 + hydrogen atom ([H]) | 121.6 |
| N-H | CC(=O)OC1=C[N]C(C)=N1 + hydrogen atom ([H]) | 89.7 |
| C-H | [CH2]c1nc(OC(C)=O)c[nH]1 + hydrogen atom ([H]) | 89.3 |

CC(=O)Oc1c[nH]c(C2CC2)n1:

| bond | radicals formed | bond dissociation enthalpy (kcal/mol) |
| --- | --- | --- |
| C-C | methyl radical ([CH3]) + O=[C]Oc1c[nH]c(C2CC2)n1 | 94.5 |
| C-O | acetyl radical (C[C]=O) + [O]c1c[nH]c(C2CC2)n1 | 69.2 |
| C-O | CC([O])=O + [c]1c[nH]c(C2CC2)n1 | 105.7 |
| C-C | CC(=O)Oc1c[nH][c]n1 + [CH]1CC1 | 120.6 |
| C-H | [CH2]C(=O)Oc1c[nH]c(C2CC2)n1 + hydrogen atom ([H]) | 98.0 |
| C-H | CC(=O)Oc1[c][nH]c(C2CC2)n1 + hydrogen atom ([H]) | 121.8 |
| N-H | CC(=O)OC1=C[N]C(C2CC2)=N1 + hydrogen atom ([H]) | 87.4 |
| C-H | CC(=O)Oc1c[nH]c([C]2CC2)n1 + hydrogen atom ([H]) | 99.5 |
| C-H | CC(=O)Oc1c[nH]c(C2[CH]C2)n1 + hydrogen atom ([H]) | 110.0 |

CC(=O)Oc1c[nH]c(CN)n1:

| bond | radicals formed | bond dissociation enthalpy (kcal/mol) |
| --- | --- | --- |
| C-C | methyl radical ([CH3]) + NCc1nc(O[C]=O)c[nH]1 | 95.0 |
| C-O | acetyl radical (C[C]=O) + NCc1nc([O])c[nH]1 | 69.6 |
| C-O | CC([O])=O + NCc1n[c]c[nH]1 | 105.6 |
| C-C | CC(=O)Oc1c[nH][c]n1 + [CH2]N | 104.5 |
| C-N | [CH2]c1nc(OC(C)=O)c[nH]1 + amino radical ([NH2]) | 74.6 |
| C-H | [CH2]C(=O)Oc1c[nH]c(CN)n1 + hydrogen atom ([H]) | 97.9 |
| C-H | CC(=O)Oc1[c][nH]c(CN)n1 + hydrogen atom ([H]) | 121.7 |
| N-H | CC(=O)OC1=C[N]C(CN)=N1 + hydrogen atom ([H]) | 91.8 |
| C-H | CC(=O)Oc1c[nH]c([CH]N)n1 + hydrogen atom ([H]) | 81.5 |
| N-H | CC(=O)Oc1c[nH]c(C[NH])n1 + hydrogen atom ([H]) | 99.8 |